# Torsional energies (computed, gas phase, the rest relaxed at each angle, atoms numbered as in the SMILES, hydrogens last, machine-learned potential, ±0.4 kJ/mol)

## O=C[C@@H]1O[C@@H]1Cl

O1-C2-C3-O4 angle (degrees): torsional energy (kJ/mol)
-165: 0
-150: 0
-135: 2
-120: 6
-105: 11
-90: 17
-75: 20
-60: 21
-45: 19
-30: 16
-15: 14
0: 13
15: 13
30: 16
45: 21
60: 26
75: 29
90: 29
105: 26
120: 21
135: 17
150: 11
165: 6
180: 2

## N#CC/C=C/CBr

C4-C5-C6-Br7 angle (degrees): torsional energy (kJ/mol)
-165: 11
-150: 7
-135: 2
-120: 0
-105: 0
-90: 3
-75: 8
-60: 11
-45: 11
-30: 8
-15: 6
0: 5
15: 6
30: 8
45: 11
60: 11
75: 8
90: 3
105: 0
120: 0
135: 2
150: 7
165: 11
180: 14

## CC(=O)N/C=C/Cl

C1-C2-N4-C5 angle (degrees): torsional energy (kJ/mol)
-165: 2
-150: 8
-135: 19
-120: 33
-105: 49
-90: 53
-75: 39
-60: 28
-45: 18
-30: 11
-15: 7
0: 6
15: 7
30: 11
45: 18
60: 28
75: 39
90: 53
105: 49
120: 33
135: 19
150: 8
165: 2
180: 0